Calculated geometry of C/C(=C/Oc1ccccc1)C1CCC1, C13H16O (isolated molecules, Å, at the energy minimum):

30
C13H16O
C 2.59 1.22 0.52
C 1.33 0.64 -0.05
C 0.16 0.98 0.47
O -1.04 0.57 -0.08
C -2.04 0.26 0.80
C -1.80 -0.15 2.11
C -2.89 -0.47 2.93
C -4.19 -0.39 2.45
C -4.41 0.01 1.13
C -3.34 0.34 0.31
C 1.43 -0.29 -1.22
C 2.57 -1.34 -1.30
C 2.61 -1.11 -2.83
C 1.93 0.26 -2.58
H 3.22 0.44 0.96
H 2.36 1.95 1.30
H 3.18 1.72 -0.25
H 0.06 1.66 1.31
H -0.79 -0.23 2.48
H -2.70 -0.78 3.95
H -5.02 -0.64 3.09
H -5.42 0.07 0.75
H -3.49 0.65 -0.71
H 0.47 -0.78 -1.38
H 3.48 -0.97 -0.83
H 2.36 -2.34 -0.93
H 1.94 -1.79 -3.35
H 3.58 -1.12 -3.31
H 1.18 0.60 -3.29
H 2.68 1.04 -2.44

Rotational constants (GHz): 1.658, 0.302, 0.283